Relaxed molecules, calculated positions (pm). Atoms in the order of the SMILES, hydrogens last

## CC#C[SiH2]CNC(C)=O

20
CC#C[SiH2]CNC(C)=O
C -189.5 -220.6 249.3
C -111.1 -207.1 127.1
C -45.8 -198.0 25.0
Si 51.6 -175.7 -127.3
C 25.1 0.6 -185.1
N 38.5 93.1 -74.2
C 94.8 215.9 -89.0
C 98.4 301.0 35.5
O 140.2 254.9 -195.2
H -233.7 -319.9 255.1
H -269.7 -147.1 251.8
H -126.6 -206.0 336.9
H 6.1 -270.5 -230.5
H 193.9 -199.1 -96.5
H 99.9 28.1 -259.5
H -72.5 10.9 -233.4
H -0.6 67.7 14.9
H 57.2 250.9 122.9
H 201.4 329.1 55.5
H 42.1 392.1 16.6

## CN(C)CC(=S)OCc1ccc(F)cc1

29
CN(C)CC(=S)OCc1ccc(F)cc1
C 169.5 -334.5 43.0
N 92.0 -214.7 16.1
C 149.6 -142.1 -96.0
C -46.1 -251.3 -11.3
C -135.1 -129.4 -17.0
S -215.9 -81.4 -150.2
O -136.4 -69.4 101.5
C -198.4 59.7 112.5
C -108.4 166.4 57.0
C -158.8 266.1 -25.9
C -75.9 366.5 -74.9
C 57.9 363.7 -40.6
F 139.0 459.5 -88.3
C 111.7 265.2 40.3
C 27.2 166.4 89.4
H 128.6 -386.3 129.6
H 272.5 -306.6 64.8
H 170.0 -404.0 -42.4
H 149.4 -201.7 -188.5
H 93.8 -50.4 -114.4
H 252.4 -115.4 -72.1
H -81.4 -314.4 70.5
H -57.0 -306.2 -105.7
H -294.6 58.9 61.3
H -213.3 72.1 219.4
H -263.4 264.8 -53.7
H -113.1 444.5 -139.8
H 217.0 266.7 64.0
H 67.2 87.3 151.4